Calculated deprotonation enthalpies of N#CC1OCCC(O)C1NOC(F)F (isolated molecules, 298.15 K, ±0.6 kcal/mol)

ion formed                atom  deprotonation enthalpy (kcal/mol)
N#CC1OCCC([O-])C1NOC(F)F  O     349.2
N#CC1OCCC(O)C1[N-]OC(F)F  N     349.4
N#C[C-]1OCCC(O)C1NOC(F)F  C     362.8